Distorted molecules, calculated positions (Å), relaxed positions (Å), forces (kcal/mol/Å, ±0.2) and work on the way back, half of force times distance (kcal/mol). Atoms in the order of the SMILES, hydrogens last

C#CCC(=O)CC(=O)c1cccs1

21
positions, relaxed positions, forces, work
C 2.012 -1.949 -1.052 2.002 -1.939 -1.082 -21.2 -68.8 -7.1 -0.1
C 2.338 -0.810 -1.077 2.356 -0.787 -1.067 18.6 73.1 2.6 1.0
C 2.726 0.631 -1.026 2.754 0.616 -1.018 32.7 -25.7 -1.1 0.6
C 2.200 1.386 0.163 2.191 1.384 0.172 -23.3 -3.5 19.8 0.2
O 2.801 2.314 0.631 2.791 2.326 0.629 11.7 11.5 1.1 0.0
C 0.862 0.954 0.770 0.868 0.927 0.748 5.9 -16.4 -40.9 0.7
C -0.235 0.937 -0.334 -0.227 0.911 -0.300 -20.1 -87.1 156.4 3.7
O -0.151 1.469 -1.333 -0.098 1.501 -1.357 24.4 87.9 -153.9 3.9
C -1.466 0.171 0.001 -1.459 0.188 0.024 16.1 9.3 9.3 0.2
C -1.749 -0.515 1.144 -1.779 -0.530 1.153 -40.7 -19.8 -5.5 0.7
C -3.083 -1.098 1.080 -3.081 -1.078 1.095 50.4 12.4 29.5 0.4
C -3.691 -0.764 -0.051 -3.717 -0.762 -0.076 -63.4 -7.0 -41.9 1.3
S -2.777 0.189 -1.107 -2.753 0.194 -1.106 8.2 3.1 -3.5 0.1
H 1.698 -2.985 -1.159 1.698 -2.955 -1.112 6.9 20.3 5.2 0.4
H 2.348 1.152 -1.895 2.383 1.126 -1.910 -1.9 0.8 -7.6 0.0
H 3.857 0.732 -1.016 3.837 0.720 -0.995 -31.3 -2.5 -1.4 0.3
H 0.979 -0.070 1.127 0.989 -0.072 1.169 -1.9 1.7 4.1 0.1
H 0.554 1.610 1.551 0.588 1.610 1.549 -0.8 11.1 14.3 0.0
H -1.150 -0.652 2.015 -1.107 -0.656 1.987 13.7 2.6 3.7 0.2
H -3.488 -1.676 1.875 -3.526 -1.675 1.876 -8.2 -7.8 7.2 0.2
H -4.722 -1.039 -0.374 -4.711 -1.048 -0.382 24.2 4.9 9.4 0.1

Sum of the work: 14.1 kcal/mol. Energy above the relaxed shape: 13.5 kcal/mol

C=C/C=C/c1ccc(C(F)(F)F)cc1

23
positions, relaxed positions, forces, work
C -2.729 1.547 -3.903 -2.720 1.380 -3.899 -3.1 -156.6 -73.5 12.9
C -2.229 1.872 -2.809 -2.133 1.747 -2.752 106.1 5.1 187.9 10.1
C -1.416 0.812 -1.750 -1.396 0.835 -1.902 -174.8 105.9 -276.5 20.5
C -0.994 1.332 -0.788 -0.800 1.221 -0.760 205.3 39.9 297.2 21.9
C -0.092 0.301 0.138 -0.027 0.377 0.150 -7.4 157.0 45.0 6.0
C 0.139 -0.997 -0.103 0.091 -1.010 -0.007 -51.2 -54.7 13.6 2.2
C 0.703 -1.756 0.889 0.848 -1.763 0.878 81.6 29.0 60.0 5.5
C 1.489 -1.053 2.034 1.503 -1.141 1.936 -46.5 -66.3 -98.4 7.4
C 2.244 -1.988 2.912 2.295 -1.946 2.921 169.0 84.7 -180.2 5.3
F 1.708 -2.320 3.882 1.606 -2.171 4.048 -139.1 -96.0 211.2 17.5
F 2.818 -3.097 2.275 2.644 -3.141 2.434 -27.5 24.7 5.6 2.3
F 3.360 -1.285 3.351 3.422 -1.318 3.280 6.5 2.3 -9.1 0.5
C 1.510 0.321 2.109 1.393 0.233 2.114 -127.2 -84.8 -149.3 10.8
C 0.521 1.004 1.289 0.634 0.980 1.227 48.0 -53.6 -62.0 5.3
H -3.176 2.224 -4.477 -3.259 2.091 -4.506 -43.8 52.5 -61.4 -0.8
H -2.634 0.366 -4.245 -2.670 0.359 -4.252 -10.8 75.9 14.6 -0.1
H -2.150 2.857 -2.290 -2.199 2.777 -2.422 -12.7 -11.5 -25.5 2.5
H -1.580 -0.046 -2.111 -1.331 -0.195 -2.236 -10.5 -158.5 -42.4 13.2
H -0.711 2.342 -0.478 -0.876 2.265 -0.473 -24.0 -3.2 -11.9 2.1
H -0.556 -1.499 -0.777 -0.416 -1.510 -0.819 16.8 -1.3 -11.6 1.4
H 0.837 -2.834 0.785 0.932 -2.832 0.745 -5.2 8.2 4.3 -0.3
H 1.723 0.775 2.896 1.905 0.714 2.934 73.6 90.9 150.8 6.8
H 0.761 2.047 1.136 0.551 2.049 1.363 -23.1 10.6 11.6 3.8

Sum of the work: 156.5 kcal/mol. Energy above the relaxed shape: 162.0 kcal/mol

C=C(C)[C@H](C=O)/C=C\CC(=O)O

24
positions, relaxed positions, forces, work
C 1.641 0.141 1.683 1.428 0.172 1.848 -110.6 2.9 198.2 28.2
C 1.333 -0.370 0.589 1.341 -0.323 0.612 44.6 -33.6 -169.6 -2.6
C 2.323 0.004 -0.531 2.289 0.058 -0.486 -103.0 198.7 15.4 7.5
C 0.201 -1.425 0.229 0.277 -1.351 0.261 75.0 6.5 56.8 4.0
C 0.882 -2.784 0.204 0.983 -2.697 0.213 -34.2 168.7 203.9 6.5
O 1.150 -3.382 -0.678 1.152 -3.355 -0.781 45.1 -156.3 -236.5 10.1
C -0.403 -1.227 -0.985 -0.452 -1.050 -1.019 -156.3 200.0 -60.0 22.5
C -1.276 -0.031 -1.303 -1.405 -0.126 -1.148 185.1 -84.6 331.0 17.7
C -1.837 0.856 0.040 -1.906 0.749 -0.042 52.3 -173.9 7.9 7.2
C -1.991 2.151 -0.389 -2.085 2.179 -0.477 -18.3 4.5 -99.3 5.3
O -1.935 2.368 -1.583 -1.939 2.608 -1.590 1.4 55.4 6.1 6.6
O -2.435 2.800 0.600 -2.454 2.958 0.562 -49.8 206.2 34.6 16.1
H 2.173 0.991 2.100 2.199 0.883 2.111 9.3 -13.8 -14.7 0.8
H 0.668 -0.316 2.428 0.728 -0.114 2.622 67.8 39.0 -16.9 4.3
H 3.049 0.849 -0.298 3.057 0.731 -0.116 -8.9 -39.6 15.6 3.7
H 2.707 -0.808 -0.849 2.771 -0.825 -0.908 68.1 -118.9 -71.9 5.3
H 1.727 0.728 -1.299 1.753 0.548 -1.300 22.8 -59.4 19.6 5.6
H -0.380 -1.227 1.095 -0.415 -1.409 1.106 -28.2 -15.0 15.9 1.9
H 1.390 -2.917 1.105 1.384 -3.028 1.188 16.4 -21.1 61.9 3.7
H -0.278 -1.561 -1.912 -0.159 -1.636 -1.880 36.2 -68.2 -71.6 3.6
H -1.849 -0.013 -1.996 -1.863 0.023 -2.116 -147.2 10.1 -206.9 13.6
H -2.907 0.399 0.262 -2.882 0.409 0.315 53.7 20.4 2.1 0.8
H -1.056 0.826 0.945 -1.243 0.747 0.822 -47.6 -8.7 -41.7 7.4
H -2.682 3.963 0.324 -2.557 3.850 0.206 26.3 -119.6 20.0 7.2

Sum of the work: 187.2 kcal/mol. Energy above the relaxed shape: 199.2 kcal/mol

CC(=O)O[C@H](N)CC(=O)O

19
positions, relaxed positions, forces, work
C 0.376 -1.033 2.709 0.376 -1.033 2.709 0.4 0.1 0.7 0.0
C 0.685 0.026 1.696 0.685 0.026 1.696 0.6 1.1 -0.6 0.0
O 1.540 0.870 1.806 1.540 0.870 1.806 -0.8 -1.0 0.1 0.0
O -0.132 -0.065 0.631 -0.132 -0.065 0.631 0.6 -0.6 0.7 0.0
C 0.133 0.899 -0.433 0.133 0.899 -0.433 -1.3 0.1 -1.8 0.0
N -0.278 2.225 -0.127 -0.278 2.225 -0.127 -0.7 -0.2 -0.1 0.0
C -0.621 0.357 -1.624 -0.621 0.357 -1.624 -7.5 4.5 -0.2 0.0
C -0.073 -0.967 -2.081 -0.073 -0.967 -2.081 -207.0 79.3 -29.7 0.0
O 0.959 -1.328 -1.915 1.049 -1.359 -1.901 234.2 -79.5 39.3 12.0
O -0.994 -1.672 -2.769 -0.994 -1.672 -2.769 -18.0 -5.8 -9.3 0.0
H 1.122 -1.009 3.496 1.122 -1.009 3.496 -0.2 0.1 -0.1 0.0
H 0.355 -2.010 2.233 0.355 -2.010 2.233 0.0 -0.2 -0.1 0.0
H -0.610 -0.848 3.132 -0.610 -0.848 3.132 -0.2 -0.1 0.0 0.0
H 1.204 0.889 -0.608 1.204 0.889 -0.608 0.3 0.2 0.3 0.0
H -1.262 2.266 0.105 -1.262 2.266 0.105 0.8 -0.1 -0.3 0.0
H 0.260 2.591 0.644 0.260 2.591 0.644 0.4 0.3 0.7 0.0
H -0.525 1.061 -2.451 -0.525 1.061 -2.451 -0.3 0.2 0.4 0.0
H -1.681 0.256 -1.397 -1.681 0.256 -1.397 -0.3 1.2 0.2 0.0
H -0.551 -2.479 -3.061 -0.551 -2.479 -3.061 -1.1 0.5 -0.1 0.0

Sum of the work: 12.0 kcal/mol. Energy above the relaxed shape: 10.7 kcal/mol

CC(=O)N/C=N/OC(C)=O

18
positions, relaxed positions, forces, work
C 3.512 -1.664 -0.964 3.508 -1.707 -0.972 11.5 -63.9 -35.5 1.5
C 2.422 -1.387 -0.042 2.385 -1.369 -0.029 -46.0 42.5 -15.1 1.1
O 2.389 -1.724 1.105 2.362 -1.730 1.127 -0.8 -8.1 19.2 0.2
N 1.368 -0.591 -0.606 1.370 -0.608 -0.573 17.7 -29.0 48.3 1.1
C 0.277 -0.220 0.165 0.276 -0.216 0.167 0.5 9.2 -24.9 0.0
N -0.622 0.479 -0.435 -0.618 0.488 -0.406 8.9 -10.3 17.4 0.2
O -1.606 0.759 0.539 -1.629 0.765 0.541 -22.5 15.0 -3.6 0.3
C -2.644 1.527 0.028 -2.643 1.520 0.013 18.0 -1.9 -47.5 0.4
C -3.662 1.774 1.075 -3.664 1.762 1.086 -4.5 -19.7 15.2 0.2
O -2.692 1.901 -1.131 -2.686 1.911 -1.114 0.4 -11.6 43.8 0.3
H 4.449 -1.343 -0.552 4.434 -1.325 -0.549 9.0 9.1 0.8 0.0
H 3.332 -1.323 -1.995 3.370 -1.297 -1.969 6.0 2.9 12.2 0.3
H 3.596 -2.814 -1.027 3.591 -2.789 -1.033 -2.1 38.6 2.0 0.5
H 1.373 -0.324 -1.557 1.406 -0.322 -1.537 0.9 5.4 -18.6 -0.2
H 0.254 -0.515 1.211 0.257 -0.540 1.200 2.2 -0.2 -5.0 0.0
H -4.477 2.316 0.650 -4.482 2.336 0.666 -8.0 10.7 -5.0 0.1
H -3.231 2.296 1.920 -3.210 2.306 1.910 1.7 4.2 1.7 0.0
H -4.062 0.823 1.468 -4.030 0.814 1.472 7.3 7.0 -5.2 0.1

Sum of the work: 6.2 kcal/mol. Energy above the relaxed shape: 6.4 kcal/mol